Bonds broken and formed (computed, isolated molecules, 298.15 K, bond dissociation enthalpies in kJ/mol, machine-learned potential, ±2 kJ/mol):

CC(C)CC(=O)CC(C)(C)C + OO -> CC(C)(C)CC(=O)O + CC(C)CO; broken C-C in CC(C)CC(=O)CC(C)(C)C 348, O-O in OO 210; formed C-O in CC(C)(C)CC(=O)O 454, C-O in CC(C)CO 395; ΔH 558 - 849 = -291 kJ/mol

CC(C)CC(=O)CC1CC1 + Cl -> CC(C)CC(=O)CCl + C1CC1; broken C-C in CC(C)CC(=O)CC1CC1 388, Cl-H in Cl 431; formed C-Cl in CC(C)CC(=O)CCl 319, C-H in C1CC1 455; ΔH 819 - 774 = 45 kJ/mol

CC(C)CC(=O)CCN + CCl -> CCN + CC(C)CC(=O)CCl; broken C-C in CC(C)CC(=O)CCN 328, C-Cl in CCl 350; formed C-C in CCN 345, C-Cl in CC(C)CC(=O)CCl 319; ΔH 678 - 664 = 14 kJ/mol

CC(C)CC(=O)CN + BrBr -> CC(C)CBr + NCC(=O)Br; broken C-C in CC(C)CC(=O)CN 351, Br-Br in BrBr 192; formed C-Br in CC(C)CBr 300, C-Br in NCC(=O)Br 292; ΔH 543 - 592 = -49 kJ/mol